# (CaC2)4 clusters (from a machine-learned potential, ±0.5 kcal/mol), calculated

isomer	shape	neighbours per atom	relative energy (kcal/mol)
A	round	4.0	0
B	round	4.0	2
C	round	3.7	5
D	long	3.5	49

Isomer A (Å):
C 1.180 1.672 1.201
Ca 2.923 1.413 -0.493
C 0.668 0.587 0.818
C 2.801 -2.349 1.896
C 2.511 -2.014 -1.484
C 1.730 -2.160 2.530
C 4.385 0.566 1.533
C 2.608 -0.761 -1.535
Ca 4.380 -1.788 0.134
Ca 2.352 0.188 2.811
C 5.044 0.540 0.461
Ca 0.810 -1.774 0.256

Neighbours:
C: 4 with 1 C and 2 Ca, 4 with 1 C and 3 Ca
Ca: 4 with 5 C

Isomer B (Å):
12
C8Ca4
Ca      1.277     -0.267     -1.315
C      -1.050     -0.347     -2.624
C       1.154     -1.253      0.934
Ca     -1.783      1.623     -1.445
C      -0.429     -1.441     -2.663
C      -2.528      0.370      0.842
C      -3.275      0.124     -0.140
C       0.049     -1.797      0.675
Ca     -1.936     -1.853     -0.727
Ca     -0.331      0.486      1.852
C       0.646      2.114     -1.133
C       0.340      1.959      0.078

Neighbours:
C: 4 with 1 C and 3 Ca, 4 with 1 C and 2 Ca
Ca: 2 with 5 C, 1 with 6 C, 1 with 4 C

Isomer C (Å):
atom,x,y,z
C,-1.936,1.446,-0.135
Ca,1.826,-0.845,1.137
Ca,-1.265,0.844,2.109
Ca,-1.589,-0.916,-0.988
C,-0.295,-1.511,2.126
C,-1.366,1.614,-1.243
C,0.973,1.605,1.737
C,0.755,-1.015,-1.459
C,2.078,1.644,1.138
C,1.967,-0.727,-1.291
Ca,1.062,1.599,-1.075
C,-1.256,-1.566,1.317

Neighbours:
C: 6 with 1 C and 2 Ca, 2 with 1 C and 3 Ca
Ca: 2 with 5 C, 2 with 4 C